Bonds broken and formed (calculated, gas phase, 298.15 K, bond dissociation enthalpies in kJ/mol, from a machine-learned potential, ±2 kJ/mol)

CSCC#CCC#N + chloromethane, CCl -> CC#CCC#N + CSCCl
Broken: C-C in CSCC#CCC#N 491.9, C-Cl in chloromethane, CCl 349.7
Formed: C-C in CC#CCC#N 532.7, C-Cl in CSCCl 318.0
ΔH = 841.6 - 850.7 = -9.1 kJ/mol